# Computed conformers (isolated molecules, atoms numbered as in the SMILES, hydrogens last, from a machine-learned potential, ±0.004 eV)

## CC(=O)O[C@@H](Cl)NC(=O)c1ccccc1

conformer: shape, relative energy (eV)
1: C1-C2-O4-C5 176°; C2-O4-C5-Cl6 -73°; O4-C5-N7-C8 133°; C5-N7-C8-O9 -4°; N7-C8-C10-C11 -163°; hydrogen bond N7-H···O3 2.15 Å, 0.000
2: C1-C2-O4-C5 175°; C2-O4-C5-Cl6 -73°; O4-C5-N7-C8 127°; C5-N7-C8-O9 -8°; N7-C8-C10-C11 161°; hydrogen bond N7-H···O3 2.14 Å, 0.010
3: C1-C2-O4-C5 176°; C2-O4-C5-Cl6 88°; O4-C5-N7-C8 80°; C5-N7-C8-O9 5°; N7-C8-C10-C11 158°, 0.040
4: C1-C2-O4-C5 -177°; C2-O4-C5-Cl6 83°; O4-C5-N7-C8 149°; C5-N7-C8-O9 -8°; N7-C8-C10-C11 22°, 0.048

## CC(=O)O[C@@H](NC(=O)c1ccccc1)C1CC1

1: C1-C2-O4-C5 -179°; C2-O4-C5-N6 -59°; O4-C5-N6-C7 -89°; C5-N6-C7-O8 -6°; N6-C7-C9-C10 22°; hydrogen bond N6-H···O3 2.27 Å, 0.000
2: C1-C2-O4-C5 -173°; C2-O4-C5-N6 140°; O4-C5-N6-C7 -73°; C5-N6-C7-O8 -6°; N6-C7-C9-C10 21°, 0.034
3: C1-C2-O4-C5 -170°; C2-O4-C5-N6 135°; O4-C5-N6-C7 -71°; C5-N6-C7-O8 -7°; N6-C7-C9-C10 19°, 0.043
4: C1-C2-O4-C5 -174°; C2-O4-C5-N6 140°; O4-C5-N6-C7 -77°; C5-N6-C7-O8 -4°; N6-C7-C9-C10 159°, 0.049
5: C1-C2-O4-C5 -177°; C2-O4-C5-N6 -54°; O4-C5-N6-C7 -99°; C5-N6-C7-O8 -5°; N6-C7-C9-C10 20°; hydrogen bond N6-H···O3 2.15 Å, 0.052